# Reaction enthalpies from bond strengths (calculated, isolated molecules, 298.15 K, bond dissociation enthalpies in kJ/mol, ±2 kJ/mol)

COCC(F)Br + F (hydrogen fluoride) -> COCF + FCBr; broken C-C in COCC(F)Br 368.2, F-H in F (hydrogen fluoride) 570.3; formed C-F in COCF 485.1, C-H in FCBr 416.6; ΔH 938.5 - 901.7 = 36.8 kJ/mol

CC(=O)CCC(O)(O)O + N (ammonia) -> CC(=O)CCN + OC(O)O; broken C-C in CC(=O)CCC(O)(O)O 393.5, N-H in N (ammonia) 448.6; formed C-N in CC(=O)CCN 363.7, C-H in OC(O)O 405.9; ΔH 842.1 - 769.6 = 72.5 kJ/mol